# Conformers of O=C(NC1C[C@H]2CCCC[C@@H]2C1)[C@@H]1OCN[C@@H]2SCC[C@@H]12 (computed, gas phase, atoms numbered as in the SMILES, hydrogens last, machine-learned potential, ±0.1 kcal/mol)

conformer	shape	relative energy (kcal/mol)
1	O1-C2-N3-C4 -2°; C2-N3-C4-C5 -82°; O1-C2-C13-O14 -178°; C5 on C6 equatorial; C12 on C11 equatorial; C2 on C13 equatorial; S18 on C17 equatorial; C20 on C21 equatorial	0.00
2	O1-C2-N3-C4 2°; C2-N3-C4-C5 169°; O1-C2-C13-O14 -170°; C5 on C6 equatorial; C12 on C11 equatorial; C2 on C13 equatorial; S18 on C17 equatorial; C20 on C21 equatorial	0.00
3	O1-C2-N3-C4 1°; C2-N3-C4-C5 -66°; O1-C2-C13-O14 -174°; C5 on C6 equatorial; C12 on C11 equatorial; C2 on C13 equatorial; S18 on C17 equatorial; C20 on C21 equatorial	0.31
4	O1-C2-N3-C4 3°; C2-N3-C4-C5 -172°; O1-C2-C13-O14 -174°; C5 on C6 equatorial; C12 on C11 equatorial; C2 on C13 equatorial; S18 on C17 equatorial; C20 on C21 equatorial	0.49
5	O1-C2-N3-C4 2°; C2-N3-C4-C5 -133°; O1-C2-C13-O14 -175°; C5 on C6 equatorial; C12 on C11 equatorial; C2 on C13 equatorial; S18 on C17 equatorial; C20 on C21 equatorial	0.58